## Computed conformers of Nc1ccc(/C=C\[C@@H](C=O)c2ccncc2)cc1 (isolated molecules, atoms numbered as in the SMILES, hydrogens last, ±0.004 eV)

conformer,shape,energy above the lowest (eV)
1,H19-N1-C2-C3 156°; C4-C5-C6-C7 37°; C6-C7-C8-C9 143°; C7-C8-C9-O10 6°; C7-C8-C11-C12 154°,0.000
2,H19-N1-C2-C3 -27°; C4-C5-C6-C7 144°; C6-C7-C8-C9 104°; C7-C8-C9-O10 -113°; C7-C8-C11-C12 -161°,0.004
3,H19-N1-C2-C3 158°; C4-C5-C6-C7 -142°; C6-C7-C8-C9 141°; C7-C8-C9-O10 5°; C7-C8-C11-C12 -29°,0.005
4,H19-N1-C2-C3 -25°; C4-C5-C6-C7 -47°; C6-C7-C8-C9 105°; C7-C8-C9-O10 -11°; C7-C8-C11-C12 101°,0.030